**Vibrations, computed (isolated molecules, harmonic)**

CC(C)CO/C=C\Br, C6H11BrO

Vibrational wavenumbers, cm⁻¹: 24, 49, 97, 128, 218, 242, 255, 314, 359, 422, 432, 492, 628, 713, 734, 837, 894, 915, 936, 964, 984, 1021, 1143, 1162, 1199, 1212, 1246, 1322, 1342, 1353, 1382, 1409, 1414, 1430, 1494, 1497, 1507, 1512, 1519, 1693, 3015, 3022, 3030, 3033, 3099, 3102, 3108, 3117, 3127, 3141, 3256
Zero-point energy: 422.0 kJ/mol
Entropy at 298.15 K (vibrations below 60 cm^-1 counted as 60): 417.2 J/(mol K)
Rotational constants (GHz): 3.473, 0.525, 0.487

CC(C)CO/C=C/F, C6H11FO

Vibrational wavenumbers, cm⁻¹: 59, 101, 118, 199, 221, 240, 265, 321, 362, 395, 436, 455, 662, 764, 859, 925, 934, 940, 967, 995, 1021, 1153, 1172, 1196, 1214, 1246, 1286, 1323, 1333, 1340, 1381, 1409, 1420, 1435, 1496, 1498, 1512, 1519, 1522, 1722, 2988, 3030, 3031, 3034, 3049, 3102, 3107, 3118, 3133, 3220, 3256
Zero-point energy: 427.6 kJ/mol
Entropy at 298.15 K (vibrations below 60 cm^-1 counted as 60): 396.2 J/(mol K)
Rotational constants (GHz): 5.243, 0.799, 0.731

CC(C)CO/C=C\F, C6H11FO

Vibrational wavenumbers, cm⁻¹: 46, 64, 122, 140, 219, 220, 255, 321, 368, 440, 455, 520, 738, 815, 874, 894, 924, 936, 951, 981, 995, 1038, 1168, 1186, 1196, 1215, 1288, 1333, 1346, 1382, 1407, 1410, 1422, 1441, 1495, 1498, 1511, 1516, 1522, 1740, 3028, 3031, 3031, 3041, 3086, 3102, 3107, 3117, 3132, 3214, 3250
Zero-point energy: 427.9 kJ/mol
Entropy at 298.15 K (vibrations below 60 cm^-1 counted as 60): 400.9 J/(mol K)
Rotational constants (GHz): 3.818, 1.049, 0.885

CC(C)CO/C=C/O, C6H12O2

Vibrational wavenumbers, cm⁻¹: 60, 98, 120, 184, 219, 241, 263, 281, 321, 365, 397, 438, 455, 664, 791, 858, 909, 933, 941, 967, 995, 1021, 1122, 1168, 1195, 1210, 1217, 1284, 1293, 1336, 1344, 1380, 1402, 1408, 1420, 1434, 1496, 1498, 1511, 1520, 1522, 1722, 2982, 3025, 3030, 3032, 3046, 3101, 3106, 3117, 3133, 3185, 3248, 3836
Zero-point energy: 459.6 kJ/mol
Entropy at 298.15 K (vibrations below 60 cm^-1 counted as 60): 403.0 J/(mol K)
Rotational constants (GHz): 5.176, 0.820, 0.748

CC(C)CO/C=C/Oc1ccccc1, C12H16O2

Vibrational wavenumbers, cm⁻¹: 30, 34, 40, 75, 110, 134, 218, 220, 228, 246, 271, 327, 355, 363, 414, 420, 456, 477, 513, 594, 620, 674, 703, 767, 803, 836, 843, 862, 906, 930, 936, 944, 967, 980, 995, 998, 1016, 1021, 1044, 1098, 1151, 1169, 1172, 1188, 1196, 1214, 1241, 1275, 1284, 1322, 1332, 1336, 1343, 1355, 1381, 1408, 1419, 1434, 1492, 1495, 1498, 1512, 1518, 1522, 1530, 1639, 1650, 1721, 2987, 3028, 3030, 3033, 3048, 3101, 3106, 3117, 3133, 3184, 3191, 3199, 3206, 3211, 3215, 3218
Zero-point energy: 671.5 kJ/mol
Entropy at 298.15 K (vibrations below 60 cm^-1 counted as 60): 496.6 J/(mol K)
Rotational constants (GHz): 1.964, 0.232, 0.215